Enthalpies of isomers (calculated, gas phase, 298.15 K, machine-learned potential, ±0.7 kcal/mol)

**C12H17N3O3S**

isomer: relative enthalpy (kcal/mol)
- N[C@H]1[C@@H](O)[C@@]2(NC(=O)[C@@H]3N[C@@H]4CS[C@@]45CO[C@H]35)C[C@@H]12: 109.4
- CC(=O)c1ccnc(NS(=O)(=O)C2CCCCC2)n1: 0.0

**C6H8O2S**

- S=C(C[C@@H]1CO1)[C@@H]1CO1: 51.7
- C[S@@](=O)/C=C/C=C/C=O: 28.4
- O=C(O)C[C@@H]1C=C(S)C1: 0.0

**C11H12O4**

- COCC(=O)c1cccc(OC(C)=O)c1: 21.7
- COCC(=O)c1cccc(C(=O)OC)c1: 21.3
- COC(=O)CC(=O)c1cccc(OC)c1: 17.4
- COc1cccc(C(=O)COC(C)=O)c1: 15.1
- CC(=O)OCC(=O)c1cccc(CO)c1: 9.7
- CC(=O)Oc1cccc(C(=O)CCO)c1: 6.8
- COC(=O)c1cccc(C(=O)CCO)c1: 6.3
- COC(=O)[C@@H](OC(C)=O)c1ccccc1: 0.0